## Conformers, computed (isolated molecules, atoms numbered as in the SMILES, hydrogens last, ±0.1 kcal/mol)

### C=CN[C@@H](C=C)OC(C)=O

conformer,shape,relative energy (kcal/mol)
1,C1-C2-N3-C4 -148°; C2-N3-C4-C5 -60°; N3-C4-C5-C6 128°; N3-C4-O7-C8 68°; C4-O7-C8-C9 -177°,0.00
2,C1-C2-N3-C4 -148°; C2-N3-C4-C5 -66°; N3-C4-C5-C6 -22°; N3-C4-O7-C8 68°; C4-O7-C8-C9 -177°,0.29
3,C1-C2-N3-C4 -12°; C2-N3-C4-C5 170°; N3-C4-C5-C6 121°; N3-C4-O7-C8 128°; C4-O7-C8-C9 -175°,0.75
4,C1-C2-N3-C4 149°; C2-N3-C4-C5 171°; N3-C4-C5-C6 124°; N3-C4-O7-C8 97°; C4-O7-C8-C9 -176°,0.87
5,C1-C2-N3-C4 7°; C2-N3-C4-C5 -64°; N3-C4-C5-C6 144°; N3-C4-O7-C8 68°; C4-O7-C8-C9 -178°,1.48

### C#CC#Cc1ccnc(OCS(C)(=O)=O)c1OC(F)(F)F

conformer,shape,relative energy (kcal/mol)
1,N8-C9-O10-C11 18°; C9-O10-C11-S12 91°; O10-C11-S12-C13 62°; C9-C16-O17-C18 -92°; C16-O17-C18-F19 178°,0.00
2,N8-C9-O10-C11 23°; C9-O10-C11-S12 90°; O10-C11-S12-C13 61°; C9-C16-O17-C18 -93°; C16-O17-C18-F19 60°,0.01
3,N8-C9-O10-C11 12°; C9-O10-C11-S12 92°; O10-C11-S12-C13 65°; C9-C16-O17-C18 75°; C16-O17-C18-F19 7°,0.78
4,N8-C9-O10-C11 2°; C9-O10-C11-S12 -177°; O10-C11-S12-C13 -57°; C9-C16-O17-C18 91°; C16-O17-C18-F19 180°,0.82
5,N8-C9-O10-C11 -3°; C9-O10-C11-S12 -101°; O10-C11-S12-C13 60°; C9-C16-O17-C18 -91°; C16-O17-C18-F19 -64°,0.84

### CCC[C@@H](N)c1ccc(OC)cc1

conformer,shape,relative energy (kcal/mol)
1,C1-C2-C3-C4 177°; C2-C3-C4-N5 64°; C3-C4-N5-H22 -64°; C3-C4-C6-C7 106°; C8-C9-O10-C11 0°,0.00
2,C1-C2-C3-C4 -64°; C2-C3-C4-N5 -179°; C3-C4-N5-H22 -59°; C3-C4-C6-C7 110°; C8-C9-O10-C11 1°,0.09
3,C1-C2-C3-C4 -64°; C2-C3-C4-N5 -179°; C3-C4-N5-H22 -178°; C3-C4-C6-C7 108°; C8-C9-O10-C11 -180°,0.16
4,C1-C2-C3-C4 -179°; C2-C3-C4-N5 174°; C3-C4-N5-H22 59°; C3-C4-C6-C7 -63°; C8-C9-O10-C11 179°,0.28
5,C1-C2-C3-C4 -177°; C2-C3-C4-N5 64°; C3-C4-N5-H22 63°; C3-C4-C6-C7 -61°; C8-C9-O10-C11 -180°,0.83

### CS(=O)(=O)c1ccc(C2CC2)nc1

conformer,shape,relative energy (kcal/mol)
1,C1-S2-C5-C6 93°; C7-C8-C9-C10 145°,0.00
2,C1-S2-C5-C6 -92°; C7-C8-C9-C10 -36°,1.83

### CC(C)(C)[C@@H]1C[C@@H](F)C(=O)O1

conformer,shape,relative energy (kcal/mol)
1,C1-C2-C5-C6 60°,0.00
2,C1-C2-C5-C6 174°,0.64